Relaxed molecules: calculated positions (Å); atoms in the order of the SMILES, hydrogens last

# CC(=O)CC(=O)OCC#N

Bonds of each atom but hydrogen, with their lengths:
C1: C2 1.503, H11 1.091, H12 1.085, H13 1.090
C2: C1 1.503, O3 1.208, C4 1.524
O3: C2 1.208
C4: C2 1.524, C5 1.500, H14 1.090, H15 1.089
C5: C4 1.500, O6 1.198, O7 1.354
O6: C5 1.198
O7: C5 1.354, C8 1.423
C8: O7 1.423, C9 1.468, H16 1.085, H17 1.087
C9: C8 1.468, N10 1.156
N10: C9 1.156

Double bonds: C2=O3, C5=O6
Triple bond: C9#N10

Angles: C1–C2–O3 123°, C1–C2–C4 116°, O3–C2–C4 121°, C2–C4–C5 110°, C4–C5–O6 126°, C4–C5–O7 111°, O6–C5–O7 124°, C5–O7–C8 114°, O7–C8–C9 111°, C8–C9–N10 178°

Positions:
C1 -2.104 -0.575 2.223
C2 -1.447 -0.277 0.904
O3 -1.931 -0.594 -0.157
C4 -0.119 0.467 0.976
C5 0.427 0.688 -0.403
O6 0.332 1.697 -1.042
O7 1.031 -0.434 -0.860
C8 1.462 -0.355 -2.214
C9 2.747 0.345 -2.328
N10 3.773 0.868 -2.423
H11 -2.290 0.354 2.763
H12 -3.040 -1.098 2.056
H13 -1.441 -1.182 2.839
H14 0.580 -0.112 1.579
H15 -0.273 1.432 1.456
H16 1.580 -1.380 -2.550
H17 0.718 0.157 -2.819

# COC(=O)/C(O)=C/C(=O)CC(=O)O

Bonds of each atom but hydrogen, with their lengths:
C1: O2 1.436, H14 1.083, H15 1.086, H16 1.086
O2: C1 1.436, C3 1.325
C3: O2 1.325, O4 1.204, C5 1.506
O4: C3 1.204
C5: C3 1.506, O6 1.317, C7 1.359
O6: C5 1.317, H17 0.985
C7: C5 1.359, C8 1.439, H18 1.077
C8: C7 1.439, O9 1.244, C10 1.506
O9: C8 1.244
C10: C8 1.506, C11 1.526, H19 1.085, H20 1.095
C11: C10 1.526, O12 1.199, O13 1.333
O12: C11 1.199
O13: C11 1.333, H21 0.976

Double bonds: C3=O4, C5=C7, C8=O9, C11=O12

Angles: C1–O2–C3 114°, O2–C3–O4 126°, O2–C3–C5 112°, O4–C3–C5 122°, C3–C5–O6 116°, C3–C5–C7 119°, O6–C5–C7 125°, C5–C7–C8 120°, C7–C8–O9 121°, C7–C8–C10 118°, O9–C8–C10 120°, C8–C10–C11 117°, C10–C11–O12 121°, C10–C11–O13 117°, O12–C11–O13 122°

Positions:
C1 2.848 3.487 0.353
O2 2.300 2.292 -0.225
C3 1.224 1.833 0.398
O4 0.707 2.333 1.363
C5 0.692 0.581 -0.247
O6 1.378 0.127 -1.276
C7 -0.433 0.007 0.255
C8 -0.967 -1.188 -0.344
O9 -0.412 -1.728 -1.318
C10 -2.247 -1.756 0.211
C11 -2.417 -3.272 0.173
O12 -3.101 -3.834 0.981
O13 -1.817 -3.921 -0.825
H14 3.699 3.741 -0.267
H15 3.155 3.298 1.377
H16 2.107 4.281 0.340
H17 0.912 -0.686 -1.578
H18 -0.909 0.465 1.106
H19 -2.415 -1.426 1.231
H20 -3.058 -1.343 -0.398
H21 -1.249 -3.293 -1.310

# C[Si](C)(C)/C=C\C=N/OC(F)(F)F

Bonds of each atom but hydrogen, with their lengths:
C1: Si2 1.867, H14 1.092, H15 1.090, H16 1.090
Si2: C1 1.867, C3 1.868, C4 1.864, C5 1.883
C3: Si2 1.868, H17 1.090, H18 1.091, H19 1.091
C4: Si2 1.864, H20 1.091, H21 1.090, H22 1.091
C5: Si2 1.883, C6 1.347, H23 1.088
C6: C5 1.347, C7 1.454, H24 1.080
C7: C6 1.454, N8 1.281, H25 1.083
N8: C7 1.281, O9 1.422
O9: N8 1.422, C10 1.360
C10: O9 1.360, F11 1.326, F12 1.325, F13 1.323
F11: C10 1.326
F12: C10 1.325
F13: C10 1.323

Double bonds: C5=C6, C7=N8

Angles: C1–Si2–C3 111°, C1–Si2–C4 110°, C1–Si2–C5 110°, C3–Si2–C4 110°, C3–Si2–C5 110°, C4–Si2–C5 106°, Si2–C5–C6 129°, C5–C6–C7 122°, C6–C7–N8 129°, C7–N8–O9 110°, N8–O9–C10 108°, O9–C10–F11 113°, O9–C10–F12 112°, O9–C10–F13 106°, F11–C10–F12 108°, F11–C10–F13 109°, F12–C10–F13 109°

Positions:
C1 0.929 2.392 -0.246
Si2 1.697 0.707 -0.006
C3 1.929 -0.150 -1.650
C4 3.346 0.878 0.846
C5 0.617 -0.334 1.133
C6 -0.649 -0.757 0.953
C7 -1.410 -0.446 -0.246
N8 -2.608 -0.790 -0.542
O9 -3.167 -1.573 0.505
C10 -4.431 -1.925 0.148
F11 -5.218 -0.875 -0.040
F12 -4.459 -2.657 -0.956
F13 -4.911 -2.644 1.149
H14 1.576 3.021 -0.861
H15 0.793 2.891 0.714
H16 -0.045 2.340 -0.732
H17 0.996 -0.256 -2.203
H18 2.346 -1.149 -1.511
H19 2.621 0.418 -2.274
H20 3.815 -0.096 0.992
H21 3.241 1.348 1.824
H22 4.028 1.489 0.253
H23 1.071 -0.634 2.075
H24 -1.151 -1.351 1.702
H25 -0.957 0.153 -1.027

# CC(C)[C@@H]1CO[C@H](OP(=O)(O)O)C1

Bonds of each atom but hydrogen, with their lengths:
C1: C2 1.524, H14 1.090, H15 1.090, H16 1.092
C2: C1 1.524, C3 1.523, C4 1.525, H17 1.094
C3: C2 1.523, H18 1.092, H19 1.090, H20 1.090
C4: C2 1.525, C5 1.522, C13 1.528, H21 1.097
C5: C4 1.522, O6 1.443, H22 1.092, H23 1.087
O6: C5 1.443, C7 1.414
C7: O6 1.414, O8 1.430, C13 1.523, H24 1.086
O8: C7 1.430, P9 1.591
P9: O8 1.591, O10 1.453, O11 1.568, O12 1.582
O10: P9 1.453
O11: P9 1.568, H25 0.961
O12: P9 1.582, H26 0.967
C13: C4 1.528, C7 1.523, H27 1.090, H28 1.086

Double bond: P9=O10

Angles: C1–C2–C3 110°, C1–C2–C4 111°, C3–C2–C4 111°, C2–C4–C5 114°, C2–C4–C13 114°, C5–C4–C13 101°, C4–C5–O6 105°, C5–O6–C7 110°, O6–C7–O8 110°, O6–C7–C13 107°, O8–C7–C13 113°, C7–O8–P9 118°, O8–P9–O10 115°, O8–P9–O11 103°, O8–P9–O12 104°, O10–P9–O11 114°, O10–P9–O12 117°, O11–P9–O12 102°, C4–C13–C7 104°

Positions:
C1 0.800 -2.981 0.117
C2 0.974 -1.623 -0.553
C3 2.345 -1.524 -1.208
C4 0.765 -0.492 0.449
C5 -0.617 -0.486 1.086
O6 -0.810 0.864 1.558
C7 -0.018 1.754 0.797
O8 -0.847 2.707 0.127
P9 -2.248 2.221 -0.450
O10 -2.185 1.029 -1.279
O11 -2.774 3.491 -1.204
O12 -3.196 2.163 0.815
C13 0.812 0.909 -0.160
H14 -0.195 -3.099 0.547
H15 0.948 -3.787 -0.602
H16 1.532 -3.108 0.917
H17 0.207 -1.512 -1.325
H18 3.133 -1.590 -0.455
H19 2.492 -2.339 -1.917
H20 2.469 -0.585 -1.747
H21 1.518 -0.574 1.242
H22 -1.384 -0.722 0.346
H23 -0.713 -1.137 1.951
H24 0.574 2.355 1.481
H25 -2.945 4.237 -0.623
H26 -2.778 1.610 1.489
H27 0.322 0.907 -1.134
H28 1.817 1.308 -0.266

# CS/C=C(\C1CC1)[N+](=O)[O-]

Bonds of each atom but hydrogen, with their lengths:
C1: S2 1.803, H11 1.086, H12 1.086, H13 1.087
S2: C1 1.803, C3 1.728
C3: S2 1.728, C4 1.341, H14 1.082
C4: C3 1.341, C5 1.471, N8 1.469
C5: C4 1.471, C6 1.510, C7 1.504, H15 1.081
C6: C5 1.510, C7 1.498, H16 1.080, H17 1.079
C7: C5 1.504, C6 1.498, H18 1.077, H19 1.078
N8: C4 1.469, O9 1.226, O10 1.222
O9: N8 1.226
O10: N8 1.222

Double bonds: C3=C4, N8=O9

Angles: C1–S2–C3 99°, S2–C3–C4 124°, C3–C4–C5 128°, C3–C4–N8 116°, C5–C4–N8 116°, C4–C5–C6 119°, C4–C5–C7 119°, C6–C5–C7 60°, C5–C6–C7 60°, C5–C7–C6 60°, C4–N8–O9 119°, C4–N8–O10 116°, O9–N8–O10 124°

Positions:
C1 2.742 1.951 -0.724
S2 1.917 0.397 -0.331
C3 0.274 0.898 -0.521
C4 -0.784 0.086 -0.377
C5 -0.780 -1.342 -0.022
C6 0.058 -1.801 1.147
C7 -1.436 -1.782 1.258
N8 -2.096 0.678 -0.670
O9 -2.186 1.895 -0.791
O10 -3.031 -0.100 -0.789
H11 2.531 2.252 -1.746
H12 3.807 1.768 -0.618
H13 2.443 2.731 -0.028
H14 0.099 1.932 -0.789
H15 -0.871 -2.028 -0.853
H16 0.559 -2.753 1.052
H17 0.607 -1.049 1.693
H18 -1.971 -2.717 1.236
H19 -1.880 -1.013 1.870

# C=CC/C=N\N

Bonds of each atom but hydrogen, with their lengths:
C1: C2 1.333, H7 1.079, H8 1.082
C2: C1 1.333, C3 1.508, H9 1.084
C3: C2 1.508, C4 1.499, H10 1.090, H11 1.096
C4: C3 1.499, N5 1.280, H12 1.082
N5: C4 1.280, N6 1.385
N6: N5 1.385, H13 1.014, H14 1.007

Double bonds: C1=C2, C4=N5

Angles: C1–C2–C3 126°, C2–C3–C4 115°, C3–C4–N5 126°, C4–N5–N6 117°

Positions:
C1 0.318 -0.242 1.738
C2 0.800 -0.906 0.688
C3 0.167 -0.964 -0.679
C4 -1.122 -0.211 -0.817
N5 -1.234 1.059 -0.931
N6 -0.056 1.787 -0.933
H7 0.834 -0.255 2.686
H8 -0.606 0.318 1.675
H9 1.728 -1.457 0.794
H10 0.004 -2.009 -0.943
H11 0.881 -0.568 -1.410
H12 -2.055 -0.758 -0.854
H13 0.626 1.454 -0.260
H14 -0.282 2.751 -0.752